Deprotonation enthalpy by substituent (computed, isolated molecules, 298.15 K, from a machine-learned potential, ±0.5 kcal/mol):

substituent: molecule | product | deprotonation enthalpy (kcal/mol)
nitro: CCN1CCOC([N+](=O)[O-])C1 | CCN1CCO[C-]([N+](=O)[O-])C1 | 359.0
formyl: CCN1CCOC(C=O)C1 | CCN1CCO[C-](C=O)C1 | 363.1
acetyl: CCN1CCOC(C(C)=O)C1 | CCN1CCO[C-](C(C)=O)C1 | 366.3
carboxy: CCN1CCOC(C(=O)O)C1 | CCN1CCO[C-](C(=O)O)C1 | 368.6
methylsulfonyl: CCN1CCOC(S(C)(=O)=O)C1 | CCN1CCO[C-](S(C)(=O)=O)C1 | 369.9
methoxycarbonyl: CCN1CCOC(C(=O)OC)C1 | CCN1CCO[C-](C(=O)OC)C1 | 371.4
cyano: CCN1CCOC(C#N)C1 | CCN1CCO[C-](C#N)C1 | 372.4
carbamoyl: CCN1CCOC(C(N)=O)C1 | CCN1CCO[C-](C(N)=O)C1 | 375.4